Relaxed molecules: computed positions (Å); atoms in the order of the SMILES, hydrogens last

## C=CCCN(C)/C=C\COC

Double bonds: C1=C2, C7=C8

Angles: C1–C2–C3 124°, C2–C3–C4 112°, C3–C4–N5 114°, C4–N5–C6 116°, C4–N5–C7 119°, C6–N5–C7 123°, N5–C7–C8 131°, C7–C8–C9 128°, C8–C9–O10 111°, C9–O10–C11 111°

C7=C8 Z: N5 and C9 on the same side

atom  x (Å)  y (Å)  z (Å)
C1    2.21   -1.31  -1.64
C2    1.97   -1.97  -0.51
C3    0.75   -2.79  -0.26
C4    -0.05  -2.29  0.95
N5    -0.44  -0.90  0.86
C6    -1.34  -0.56  -0.21
C7    0.30   0.03   1.53
C8    0.44   1.36   1.34
C9    -0.09  2.20   0.22
O10   -1.41  2.65   0.49
C11   -1.87  3.51   -0.52
H12   3.11   -0.72  -1.77
H13   1.52   -1.35  -2.47
H14   2.69   -1.91  0.30
H15   1.02   -3.84  -0.08
H16   0.12   -2.78  -1.16
H17   0.53   -2.42  1.85
H18   -0.96  -2.91  1.05
H19   -1.84  0.38   0.01
H20   -0.84  -0.48  -1.18
H21   -2.10  -1.35  -0.29
H22   0.83   -0.39  2.37
H23   0.99   1.88   2.11
H24   0.56   3.07   0.09
H25   -0.08  1.65   -0.73
H26   -1.88  3.01   -1.49
H27   -2.88  3.81   -0.26
H28   -1.24  4.40   -0.59

## C#CCC(=O)O/N=C/[N+](=O)[O-]

Double bonds: C4=O5, N7=C8, N9=O10
Triple bond: C1#C2

Angles: C1–C2–C3 179°, C2–C3–C4 112°, C3–C4–O5 127°, C3–C4–O6 116°, O5–C4–O6 117°, C4–O6–N7 114°, O6–N7–C8 110°, N7–C8–N9 117°, C8–N9–O10 119°, C8–N9–O11 114°, O10–N9–O11 126°

N7=C8 E: O6 and N9 on opposite sides

atom  x (Å)  y (Å)  z (Å)
C1    0.31   -3.94  -0.95
C2    0.25   -2.76  -0.71
C3    0.19   -1.34  -0.44
C4    -0.60  -1.04  0.82
O5    -1.12  -1.82  1.55
O6    -0.72  0.31   1.16
N7    -0.09  1.16   0.28
C8    -0.25  2.36   0.65
N9    0.36   3.40   -0.17
O10   0.98   3.08   -1.17
O11   0.18   4.54   0.24
H12   0.36   -4.98  -1.16
H13   1.19   -0.91  -0.34
H14   -0.27  -0.80  -1.27
H15   -0.79  2.72   1.52

## O=C1OC[C@@H](Cl)[C@@H]1c1ccccc1

Double bond: O1=C2
Aromatic bonds: C8:C9, C8:C13, C9:C10, C10:C11, C11:C12, C12:C13

Angles: O1–C2–O3 122°, O1–C2–C7 128°, O3–C2–C7 110°, C2–O3–C4 110°, O3–C4–C5 104°, C4–C5–Cl6 112°, C4–C5–C7 102°, Cl6–C5–C7 114°, C2–C7–C5 101°, C2–C7–C8 116°, C5–C7–C8 115°, C7–C8–C9 119°, C7–C8–C13 121°, C9–C8–C13 119°, C8–C9–C10 120°, C9–C10–C11 120°, C10–C11–C12 120°, C11–C12–C13 120°, C8–C13–C12 120°

C5 [C@@H]: H16, Cl6, C7 clockwise seen from C4

atom  x (Å)  y (Å)  z (Å)
O1    1.35   0.04   -2.52
C2    1.67   -0.28  -1.41
O3    2.69   -1.14  -1.17
C4    2.88   -1.30  0.24
C5    1.54   -0.91  0.85
Cl6   1.69   -0.41  2.54
C7    1.07   0.19   -0.09
C8    -0.41  0.43   -0.10
C9    -0.94  1.46   0.67
C10   -2.32  1.66   0.73
C11   -3.17  0.84   0.00
C12   -2.64  -0.19  -0.77
C13   -1.27  -0.39  -0.83
H14   3.66   -0.62  0.58
H15   3.17   -2.32  0.44
H16   0.85   -1.75  0.83
H17   1.60   1.11   0.18
H18   -0.28  2.10   1.24
H19   -2.72  2.47   1.33
H20   -4.24  1.00   0.04
H21   -3.30  -0.83  -1.34
H22   -0.87  -1.17  -1.45

## O=CNC(=O)Nc1ccc([N+](=O)[O-])cc1

Double bonds: O1=C2, C4=O5, N11=O12
Aromatic bonds: C7:C8, C7:C15, C8:C9, C9:C10, C10:C14, C14:C15

Angles: O1–C2–N3 126°, C2–N3–C4 130°, N3–C4–O5 119°, N3–C4–N6 114°, O5–C4–N6 128°, C4–N6–C7 127°, N6–C7–C8 116°, N6–C7–C15 124°, C8–C7–C15 120°, C7–C8–C9 120°, C8–C9–C10 119°, C9–C10–N11 120°, C9–C10–C14 121°, N11–C10–C14 119°, C10–N11–O12 118°, C10–N11–O13 118°, O12–N11–O13 125°, C10–C14–C15 120°, C7–C15–C14 119°

atom  x (Å)  y (Å)  z (Å)
O1    1.41   -2.33  2.82
C2    0.44   -3.06  2.83
N3    -0.67  -2.93  2.05
C4    -0.97  -1.96  1.06
O5    -2.02  -2.04  0.47
N6    0.01   -1.04  0.89
C7    0.01   0.03   -0.01
C8    1.15   0.85   0.01
C9    1.24   1.93   -0.84
C10   0.20   2.19   -1.72
N11   0.29   3.33   -2.62
O12   1.29   4.03   -2.55
O13   -0.64  3.52   -3.40
C14   -0.93  1.39   -1.75
C15   -1.03  0.30   -0.89
H16   0.37   -3.92  3.51
H17   -1.41  -3.61  2.16
H18   0.82   -1.16  1.49
H19   1.95   0.63   0.70
H20   2.11   2.58   -0.84
H21   -1.73  1.62   -2.45
H22   -1.90  -0.33  -0.91